**Reaction thermochemistry, computed (isolated molecules, 298.15 K, machine-learned potential, ±2 kJ/mol)**

reaction	type	ΔH (kJ/mol)	Gibbs energy of reaction (kJ/mol)	log10 K
N#CCC=NCC(N)=O + ClCl -> N#CC(Cl)C=NCC(N)=O + Cl	chlorination of a saturated carbon	-91	-89	15.5
N#CCC=NCC(N)=O + O -> N + N#CCC=NCC(=O)O	hydrolysis of the C(=O)-N bond	18	18	-3.1
N#CCC=NCC(N)=O + ClCl -> N#CCC=NC(Cl)C(N)=O + Cl	chlorination of a saturated carbon	-108	-105	18.4
N#CCC=NCC(N)=O + C -> C#N + CCC=NCC(N)=O	exchange of groups with methane	27	25	-4.4
O=C(Br)CCCl -> C=CC(=O)Br + Cl	loss of hydrogen chloride	57	15	-2.7
O=C(Br)CCCl + ClCl -> O=C(Br)CC(Cl)Cl + Cl	chlorination of a saturated carbon	-106	-102	17.9
O=C(Br)CCCl + C -> CCC(=O)Br + CCl	exchange of groups with methane	9	4	-0.7
O=C(Br)CCCl + O -> O=C(Br)CCO + Cl	exchange of chlorine for hydroxyl	15	20	-3.5
C#CC(C=C)SC#N + ClCl -> C#CC(Cl)(C=C)SC#N + Cl	chlorination of a saturated carbon	-100	-97	17.0
C#CC(C=C)SC#N + C -> C#CC + C=CCSC#N	exchange of groups with methane	-1	-6	1.1
C#CC(C=C)SC#N + [H][H] -> C#CC(CC)SC#N	hydrogenation of the C=C bond	-133	-97	17.0
C#CC(C=C)SC#N + O -> C#CC(CCO)SC#N	addition of water to the C=C bond	-44	3	-0.6